Conformers (computed, gas phase, atoms numbered as in the SMILES, hydrogens last, ±0.4 kJ/mol)

**N#C[C@@H](NC(=O)c1ccccc1)[N+](=O)[O-]**

| conformer | shape | relative energy (kJ/mol) |
| --- | --- | --- |
| 1 | C2-C3-N4-C5 -166°; C3-N4-C5-O6 8°; N4-C5-C7-C8 -20°; C2-C3-N13-O14 71° | 0.00 |
| 2 | C2-C3-N4-C5 -156°; C3-N4-C5-O6 12°; N4-C5-C7-C8 -154°; C2-C3-N13-O14 64° | 2.46 |
| 3 | C2-C3-N4-C5 64°; C3-N4-C5-O6 -7°; N4-C5-C7-C8 23°; C2-C3-N13-O14 29° | 12.10 |
| 4 | C2-C3-N4-C5 62°; C3-N4-C5-O6 -9°; N4-C5-C7-C8 -21°; C2-C3-N13-O14 31° | 15.70 |

**N#C[C@@H](O)NC(=O)c1ccccc1**

| conformer | shape | relative energy (kJ/mol) |
| --- | --- | --- |
| 1 | C2-C3-O4-H15 -171°; C2-C3-N5-C6 175°; C3-N5-C6-O7 -5°; N5-C6-C8-C9 18°; hydrogen bond O4-H···O7 2.24 Å | 0.00 |
| 2 | C2-C3-O4-H15 64°; C2-C3-N5-C6 -71°; C3-N5-C6-O7 4°; N5-C6-C8-C9 158°; hydrogen bond O4-H···O7 2.07 Å | 3.27 |
| 3 | C2-C3-O4-H15 -73°; C2-C3-N5-C6 140°; C3-N5-C6-O7 -9°; N5-C6-C8-C9 154° | 13.81 |
| 4 | C2-C3-O4-H15 -75°; C2-C3-N5-C6 147°; C3-N5-C6-O7 -10°; N5-C6-C8-C9 173° | 14.37 |

**N#CCNC(=O)c1ccccc1**

| conformer | shape | relative energy (kJ/mol) |
| --- | --- | --- |
| 1 | C2-C3-N4-C5 87°; C3-N4-C5-O6 8°; N4-C5-C7-C8 157° | 0.00 |
| 2 | C2-C3-N4-C5 -174°; C3-N4-C5-O6 5°; N4-C5-C7-C8 -22° | 0.18 |
| 3 | C2-C3-N4-C5 133°; C3-N4-C5-O6 -1°; N4-C5-C7-C8 -155° | 0.31 |
| 4 | C2-C3-N4-C5 115°; C3-N4-C5-O6 157°; N4-C5-C7-C8 142° | 17.45 |
| 5 | C2-C3-N4-C5 68°; C3-N4-C5-O6 -148°; N4-C5-C7-C8 -138° | 20.22 |

**NC(=O)[C@@H](Br)NC(=O)c1ccccc1**

| conformer | shape | relative energy (kJ/mol) |
| --- | --- | --- |
| 1 | H15-N1-C2-O3 163°; N1-C2-C4-Br5 71°; C2-C4-N6-C7 161°; C4-N6-C7-O8 -1°; N6-C7-C9-C10 17° | 0.00 |
| 2 | H15-N1-C2-O3 12°; N1-C2-C4-Br5 68°; C2-C4-N6-C7 156°; C4-N6-C7-O8 -1°; N6-C7-C9-C10 162° | 0.28 |
| 3 | H15-N1-C2-O3 12°; N1-C2-C4-Br5 69°; C2-C4-N6-C7 159°; C4-N6-C7-O8 -1°; N6-C7-C9-C10 -8° | 0.57 |
| 4 | H15-N1-C2-O3 -169°; N1-C2-C4-Br5 160°; C2-C4-N6-C7 88°; C4-N6-C7-O8 -3°; N6-C7-C9-C10 156°; hydrogen bond N1-H···O8 2.08 Å | 15.66 |

**NC(=O)[C@@H](C=O)NC(=O)c1ccccc1**

| conformer | shape | relative energy (kJ/mol) |
| --- | --- | --- |
| 1 | H16-N1-C2-O3 167°; N1-C2-C4-C5 53°; C2-C4-C5-O6 -60°; C2-C4-N7-C8 168°; C4-N7-C8-O9 6°; hydrogen bond N1-H···O6 2.13 Å | 0.00 |
| 2 | H16-N1-C2-O3 -176°; N1-C2-C4-C5 174°; C2-C4-C5-O6 126°; C2-C4-N7-C8 85°; C4-N7-C8-O9 -9°; hydrogen bond N1-H···O9 1.96 Å | 0.65 |
| 3 | H16-N1-C2-O3 -4°; N1-C2-C4-C5 178°; C2-C4-C5-O6 124°; C2-C4-N7-C8 84°; C4-N7-C8-O9 -12°; hydrogen bond N1-H···O9 1.93 Å | 1.13 |

**NC(=O)[C@@H](Cl)NC(=O)c1ccccc1**

| conformer | shape | relative energy (kJ/mol) |
| --- | --- | --- |
| 1 | H15-N1-C2-O3 164°; N1-C2-C4-Cl5 61°; C2-C4-N6-C7 151°; C4-N6-C7-O8 3°; N6-C7-C9-C10 162° | 0.00 |
| 2 | H15-N1-C2-O3 10°; N1-C2-C4-Cl5 64°; C2-C4-N6-C7 156°; C4-N6-C7-O8 1°; N6-C7-C9-C10 173° | 0.43 |
| 3 | H15-N1-C2-O3 -8°; N1-C2-C4-Cl5 162°; C2-C4-N6-C7 88°; C4-N6-C7-O8 -4°; N6-C7-C9-C10 -25°; hydrogen bond N1-H···O8 2.06 Å | 11.42 |
| 4 | H15-N1-C2-O3 -170°; N1-C2-C4-Cl5 163°; C2-C4-N6-C7 89°; C4-N6-C7-O8 -4°; N6-C7-C9-C10 19°; hydrogen bond N1-H···O8 2.06 Å | 13.09 |